Proton affinities, computed (isolated molecules, 298.15 K, ±0.6 kcal/mol):

O=C(CBr)c1cccc(C2CC2)c1:

| ion formed | atom | proton affinity (kcal/mol) |
| --- | --- | --- |
| [OH+]=C(CBr)c1cccc(C2CC2)c1 | O | 206.4 |

O=C(CBr)c1cccc(CO)c1:

| ion formed | atom | proton affinity (kcal/mol) |
| --- | --- | --- |
| OCc1cccc(C(=[OH+])CBr)c1 | O | 207.5 |
| O=C(CBr)c1cccc(C[OH2+])c1 | O | 188.4 |

O=C(CBr)c1cccc(Cc2ccccc2)c1:

| ion formed | atom | proton affinity (kcal/mol) |
| --- | --- | --- |
| [OH+]=C(CBr)c1cccc(Cc2ccccc2)c1 | O | 208.3 |

O=C(CC(F)(F)F)c1cccc(C2CC2)c1:

| ion formed | atom | proton affinity (kcal/mol) |
| --- | --- | --- |
| [OH+]=C(CC(F)(F)F)c1cccc(C2CC2)c1 | O | 201.9 |

O=C(CC(F)(F)F)c1cccc(CO)c1:

| ion formed | atom | proton affinity (kcal/mol) |
| --- | --- | --- |
| OCc1cccc(C(=[OH+])CC(F)(F)F)c1 | O | 202.9 |
| O=C(CC(F)(F)F)c1cccc(C[OH2+])c1 | O | 187.1 |

O=C(CC(F)(F)F)c1cccc(Cl)c1:

| ion formed | atom | proton affinity (kcal/mol) |
| --- | --- | --- |
| [OH+]=C(CC(F)(F)F)c1cccc(Cl)c1 | O | 195.4 |

O=C(CC(F)(F)F)c1cccc(O)c1:

| ion formed | atom | proton affinity (kcal/mol) |
| --- | --- | --- |
| Oc1cccc(C(=[OH+])CC(F)(F)F)c1 | O | 198.6 |
| O=C(CC(F)(F)F)c1cccc([OH2+])c1 | O | 172.6 |

O=C(CC(F)(F)F)c1cccc(S)c1:

| ion formed | atom | proton affinity (kcal/mol) |
| --- | --- | --- |
| [OH+]=C(CC(F)(F)F)c1cccc(S)c1 | O | 198.0 |
| O=C(CC(F)(F)F)c1cccc([SH2+])c1 | S | 184.2 |

O=C(CC1CC1)c1cccc(C(F)(F)F)c1:

| ion formed | atom | proton affinity (kcal/mol) |
| --- | --- | --- |
| [OH+]=C(CC1CC1)c1cccc(C(F)(F)F)c1 | O | 206.4 |

O=C(CC1CC1)c1cccc(F)c1:

| ion formed | atom | proton affinity (kcal/mol) |
| --- | --- | --- |
| [OH+]=C(CC1CC1)c1cccc(F)c1 | O | 208.7 |

O=C(CC1CC1)c1cccc(S)c1:

| ion formed | atom | proton affinity (kcal/mol) |
| --- | --- | --- |
| [OH+]=C(CC1CC1)c1cccc(S)c1 | O | 211.4 |
| O=C(CC1CC1)c1cccc([SH2+])c1 | S | 187.9 |

O=C(CC1CC1)c1cccc([N+](=O)[O-])c1:

| ion formed | atom | proton affinity (kcal/mol) |
| --- | --- | --- |
| O=[N+]([O-])c1cccc(C(=[OH+])CC2CC2)c1 | O | 203.7 |